**Conformers, calculated (gas phase, atoms numbered as in the SMILES, hydrogens last, machine-learned potential, ±0.4 kJ/mol)**

N#Cc1ccc(C(N)=O)o1

conformer	shape	ΔE (kJ/mol)
1	C5-C6-C7-N8 180°; C6-C7-N8-H13 -179°	0.00
2	C5-C6-C7-N8 0°; C6-C7-N8-H13 -3°	17.55

N#Cc1ccc(C2CCC2)o1

conformer	shape	ΔE (kJ/mol)
1	C5-C6-C7-C8 -127°	0.00
2	C5-C6-C7-C8 52°	5.04
3	C5-C6-C7-C8 105°	5.26
4	C5-C6-C7-C8 -130°	5.29
5	C5-C6-C7-C8 -169°	8.54

N#Cc1ccc(CN)o1

conformer	shape	ΔE (kJ/mol)
1	C5-C6-C7-N8 -113°; C6-C7-N8-H14 -61°	0.00
2	C5-C6-C7-N8 -114°; C6-C7-N8-H14 -62°	4.32

N#Cc1ccc(OC(F)(F)F)o1

conformer	shape	ΔE (kJ/mol)
1	C5-C6-O7-C8 1°; C6-O7-C8-F9 180°	0.00
2	C5-C6-O7-C8 179°; C6-O7-C8-F9 -61°	6.15

N#Cc1ccc(OP(=O)(O)O)o1

conformer	shape	ΔE (kJ/mol)
1	C5-C6-O7-P8 36°; C6-O7-P8-O9 -51°; O7-P8-O10-H15 -145°; O7-P8-O11-H16 97°	0.00
2	C5-C6-O7-P8 -32°; C6-O7-P8-O9 46°; O7-P8-O10-H15 -95°; O7-P8-O11-H16 -55°	3.79
3	C5-C6-O7-P8 133°; C6-O7-P8-O9 -47°; O7-P8-O10-H15 109°; O7-P8-O11-H16 -78°	3.98
4	C5-C6-O7-P8 1°; C6-O7-P8-O9 180°; O7-P8-O10-H15 -95°; O7-P8-O11-H16 100°	7.22

NC(=O)c1ccc(-c2ccc(Cl)cc2)o1

conformer	shape	ΔE (kJ/mol)
1	H16-N1-C2-O3 -2°; N1-C2-C4-C5 179°; C6-C7-C8-C9 0°	0.00
2	H16-N1-C2-O3 1°; N1-C2-C4-C5 0°; C6-C7-C8-C9 0°	11.87